## Enthalpies of isomers (computed, gas phase, 298.15 K)

### C10H6N4 (±0.6 kcal/mol)

isomer: relative enthalpy (kcal/mol)
- c1cc2c(cn1)ncc1ncncc12: 0.0
- c1cnc2nc3ncncc3cc2c1: 3.9

### C6H12FN (±0.18 kcal/mol)

- CC(C)C/N=C/CF: 0.0
- CC(C)C/N=C\CF: 3.1